Calculated geometry and vibrations (isolated molecules, Å, at the energy minimum)

O=CN(CCCO)Cc1ccc([N+](=O)[O-])cc1, C11H14N2O4:

31
O=CN(CCCO)Cc1ccc([N+](=O)[O-])cc1
O 2.30 2.67 -1.44
C 2.32 1.46 -1.26
N 1.27 0.63 -1.45
C 0.02 1.14 -1.98
C -1.01 1.54 -0.93
C -0.52 2.65 -0.00
O -0.18 3.83 -0.70
C 1.41 -0.80 -1.22
C 0.56 -1.30 -0.08
C -0.45 -2.23 -0.31
C -1.26 -2.67 0.73
C -1.04 -2.16 2.00
N -1.89 -2.62 3.10
O -1.65 -2.18 4.22
O -2.79 -3.40 2.83
C -0.04 -1.24 2.26
C 0.76 -0.81 1.21
H 3.23 0.94 -0.93
H 0.26 2.01 -2.60
H -0.40 0.37 -2.64
H -1.90 1.90 -1.46
H -1.30 0.68 -0.33
H -1.32 2.91 0.69
H 0.33 2.29 0.59
H 0.70 3.69 -1.07
H 2.46 -1.00 -1.00
H 1.16 -1.34 -2.13
H -0.62 -2.61 -1.31
H -2.06 -3.38 0.57
H 0.10 -0.88 3.27
H 1.54 -0.08 1.39

Harmonic vibrations (cm^-1): 27, 29, 36, 60, 74, 122, 164, 177, 185, 206, 267, 294, 298, 322, 356, 403, 413, 418, 455, 499, 529, 555, 615, 638, 656, 686, 718, 747, 781, 818, 844, 853, 870, 879, 907, 962, 982, 994, 998, 1028, 1035, 1067, 1111, 1114, 1122, 1134, 1191, 1198, 1218, 1230, 1235, 1298, 1324, 1333, 1344, 1379, 1386, 1392, 1397, 1418, 1430, 1450, 1453, 1472, 1484, 1487, 1493, 1512, 1536, 1590, 1652, 1658, 1731, 3000, 3004, 3038, 3042, 3055, 3088, 3091, 3093, 3119, 3182, 3185, 3235, 3235, 3712
Zero-point energy: 6.808 eV
Entropy at 298.15 K (vibrations below 60 cm^-1 counted as 60): 529.6 J/(mol K)
Rotational constants (GHz): 0.926, 0.235, 0.217

C1CC[C@H]2COCO[C@@H]2CC1, C9H16O2:

27
C1CC[C@H]2COCO[C@@H]2CC1
C 0.86 -2.00 1.26
C 1.81 -1.39 0.23
C 1.13 -0.68 -0.94
C 0.39 0.58 -0.50
C 0.41 1.67 -1.57
O -0.27 2.83 -1.12
C -1.58 2.51 -0.74
O -1.65 1.57 0.29
C -1.07 0.33 -0.13
C -1.32 -0.70 0.96
C -0.16 -1.05 1.88
H 1.47 -2.44 2.05
H 0.32 -2.83 0.80
H 2.45 -2.18 -0.16
H 2.47 -0.68 0.72
H 0.44 -1.36 -1.45
H 1.89 -0.41 -1.67
H 0.88 1.01 0.38
H 1.42 1.97 -1.80
H -0.07 1.29 -2.49
H -2.13 2.13 -1.62
H -2.04 3.43 -0.38
H -1.59 0.02 -1.05
H -1.67 -1.63 0.49
H -2.16 -0.32 1.54
H -0.57 -1.54 2.77
H 0.33 -0.14 2.25

Harmonic vibrations (cm^-1): 69, 125, 206, 228, 285, 310, 334, 379, 381, 413, 468, 481, 526, 572, 694, 794, 804, 841, 858, 890, 930, 977, 978, 1000, 1026, 1052, 1076, 1096, 1099, 1122, 1132, 1161, 1169, 1210, 1222, 1228, 1254, 1266, 1288, 1312, 1323, 1330, 1347, 1371, 1382, 1392, 1395, 1397, 1404, 1416, 1419, 1440, 1481, 1491, 1492, 1499, 1503, 1506, 1518, 2944, 2950, 2972, 3011, 3012, 3019, 3034, 3036, 3048, 3055, 3064, 3070, 3079, 3092, 3105, 3148
Zero-point energy: 6.695 eV
Entropy at 298.15 K (vibrations below 60 cm^-1 counted as 60): 396.1 J/(mol K)
Rotational constants (GHz): 2.023, 0.857, 0.659

CC(C)[C@H](C)c1nnc(S(=O)(=O)[C@H]2CCCCN2)[nH]1, C12H22N4O2S:

41
CC(C)[C@H](C)c1nnc(S(=O)(=O)[C@H]2CCCCN2)[nH]1
C 5.11 0.19 2.36
C 3.70 -0.22 1.94
C 3.78 -1.33 0.88
C 2.90 0.98 1.42
C 2.75 2.10 2.45
C 1.54 0.54 0.97
N 0.59 0.10 1.76
N -0.48 -0.26 0.97
C -0.13 -0.03 -0.27
S -1.07 -0.29 -1.74
O -0.33 0.44 -2.74
O -1.29 -1.69 -1.90
C -2.62 0.58 -1.34
C -3.50 0.63 -2.60
C -4.25 -0.68 -2.84
C -4.99 -1.10 -1.57
C -4.02 -1.22 -0.41
N -3.31 0.05 -0.21
N 1.13 0.48 -0.32
H 5.64 0.65 1.52
H 5.10 0.89 3.19
H 5.68 -0.69 2.66
H 3.17 -0.61 2.81
H 2.79 -1.70 0.61
H 4.27 -0.96 -0.02
H 4.35 -2.17 1.26
H 3.42 1.38 0.54
H 2.27 1.71 3.35
H 3.72 2.51 2.72
H 2.14 2.90 2.06
H -2.25 1.58 -1.11
H -2.89 0.91 -3.46
H -4.22 1.44 -2.43
H -4.94 -0.54 -3.67
H -3.54 -1.46 -3.13
H -5.75 -0.35 -1.33
H -5.49 -2.05 -1.73
H -4.56 -1.42 0.51
H -3.33 -2.05 -0.59
H -2.71 0.01 0.60
H 1.62 0.75 -1.16

Harmonic vibrations (cm^-1): 18, 21, 41, 56, 78, 91, 120, 122, 162, 196, 205, 214, 225, 231, 250, 260, 278, 318, 336, 365, 375, 377, 390, 421, 449, 466, 470, 508, 539, 576, 622, 674, 696, 722, 735, 766, 783, 823, 841, 846, 903, 923, 930, 936, 942, 974, 985, 1018, 1022, 1054, 1061, 1077, 1082, 1086, 1117, 1121, 1138, 1160, 1174, 1180, 1194, 1196, 1211, 1229, 1285, 1287, 1312, 1321, 1324, 1340, 1361, 1363, 1371, 1375, 1392, 1398, 1407, 1415, 1418, 1424, 1426, 1463, 1479, 1482, 1492, 1492, 1498, 1503, 1506, 1510, 1512, 1523, 1525, 1540, 1568, 3011, 3023, 3024, 3029, 3036, 3044, 3045, 3050, 3052, 3056, 3091, 3096, 3099, 3099, 3106, 3107, 3118, 3124, 3127, 3144, 3518, 3638
Zero-point energy: 9.567 eV
Entropy at 298.15 K (vibrations below 60 cm^-1 counted as 60): 595.8 J/(mol K)
Rotational constants (GHz): 0.966, 0.159, 0.154